One bond to hydrogen stretched or pressed, computed positions (Å) and forces (meV/Å, ±9). Atoms in the order of the SMILES, hydrogens last

| molecule | bond | relaxed length (Å) | length (Å) | force on H, away from its neighbour (meV/Å) | energy above the relaxed shape (meV) |
| --- | --- | --- | --- | --- | --- |
| COC(=O)/C=C\[C@H](O)C=O | C7–H16 | 1.093 | 1.202 | -2550 | 155 |
| CO/C=C(\C)N(C)C | C3–H12 | 1.083 | 1.407 | -4684 | 1030 |
| O=C(CBr)NO | C3–H7 | 1.085 | 0.998 | 3826 | 153 |
| O=C(CCO)NCCF | N6–H15 | 1.004 | 0.884 | 8273 | 435 |
| C=C[C@H](OC/C=C/CO)Oc1ccccc1 | C16–H32 | 1.080 | 0.995 | 3873 | 153 |
| O=C[C@H]1C[C@H]1B(O)O | O7–H14 | 0.956 | 0.840 | 9296 | 467 |

# COC(=O)/C=C\[C@H](O)C=O

{"atoms": ["C", "O", "C", "O", "C", "C", "C", "O", "C", "O", "H", "H", "H", "H", "H", "H", "H", "H"],
 "positions": [[0.527, 2.858, -1.804], [0.255, 2.422, -0.466], [0.134, 1.096, -0.328], [0.24, 0.317, -1.249], [-0.141, 0.733, 1.075], [-0.515, -0.494, 1.454], [-0.707, -1.704, 0.581], [-1.541, -2.629, 1.222], [0.644, -2.335, 0.291], [0.866, -3.482, 0.598], [1.469, 2.441, -2.149], [0.58, 3.939, -1.751], [-0.27, 2.541, -2.471], [-0.058, 1.527, 1.802], [-0.718, -0.681, 2.501], [-1.163, -1.372, -0.481], [-1.032, -3.45, 1.277], [1.388, -1.698, -0.201]],
 "forces": [[-8.0, -2.0, 16.0], [3.0, 15.0, -17.0], [-12.0, -2.0, 47.0], [28.0, 16.0, -26.0], [31.0, 28.0, -23.0], [-76.0, -7.0, -119.0], [-963.0, 513.0, -1936.0], [65.0, 137.0, -65.0], [-72.0, 51.0, -91.0], [-12.0, -13.0, 10.0], [-8.0, 1.0, 1.0], [2.0, -8.0, -2.0], [5.0, 7.0, -2.0], [2.0, -11.0, -2.0], [-7.0, -12.0, -1.0], [1007.0, -704.0, 2235.0], [11.0, -15.0, -24.0], [2.0, 6.0, 1.0]]}

# CO/C=C(\C)N(C)C

{"atoms": ["C", "O", "C", "C", "C", "N", "C", "C", "H", "H", "H", "H", "H", "H", "H", "H", "H", "H", "H", "H", "H"],
 "positions": [[-3.065, -0.892, 0.823], [-1.851, -1.277, 0.208], [-0.819, -0.417, 0.501], [0.084, -0.073, -0.43], [-0.011, -0.599, -1.83], [1.134, 0.832, -0.173], [1.176, 1.38, 1.163], [2.447, 0.364, -0.591], [-3.791, -1.67, 0.607], [-2.944, -0.802, 1.905], [-3.42, 0.06, 0.424], [-0.777, 0.034, 1.833], [0.697, -1.409, -2.009], [-1.009, -0.988, -2.009], [0.201, 0.198, -2.544], [0.235, 1.88, 1.388], [1.979, 2.113, 1.214], [1.359, 0.614, 1.931], [2.426, 0.048, -1.63], [2.801, -0.478, 0.022], [3.158, 1.182, -0.498]],
 "forces": [[-101.0, 20.0, -23.0], [323.0, 297.0, 417.0], [-259.0, 1024.0, 3718.0], [118.0, 190.0, 362.0], [-59.0, -34.0, -39.0], [22.0, 1.0, 0.0], [45.0, 86.0, 30.0], [10.0, -33.0, 14.0], [-9.0, -25.0, -21.0], [45.0, -2.0, -27.0], [11.0, 2.0, 16.0], [-199.0, -1578.0, -4407.0], [-4.0, -1.0, 20.0], [9.0, 5.0, -10.0], [-8.0, 9.0, 18.0], [59.0, -13.0, -8.0], [10.0, -2.0, -33.0], [-2.0, 35.0, -12.0], [-2.0, 5.0, 1.0], [-6.0, 14.0, -13.0], [-2.0, -1.0, -4.0]]}

# O=C(CBr)NO

{"atoms": ["O", "C", "C", "Br", "N", "O", "H", "H", "H", "H"],
 "positions": [[-0.67, 1.37, 0.695], [-0.183, 0.388, 0.146], [-0.732, -0.09, -1.174], [-0.026, -1.784, -1.801], [0.877, -0.238, 0.671], [1.267, 0.179, 1.934], [-0.527, 0.589, -1.876], [-1.805, -0.205, -1.079], [1.135, -1.185, 0.458], [0.645, 0.916, 2.086]],
 "forces": [[23.0, -28.0, -36.0], [-49.0, -8.0, 87.0], [-797.0, -2479.0, 2623.0], [4.0, -10.0, -5.0], [9.0, 6.0, 14.0], [-2.0, -16.0, -21.0], [816.0, 2564.0, -2721.0], [-3.0, -41.0, 58.0], [3.0, -2.0, -3.0], [-4.0, 14.0, 4.0]]}

# O=C(CCO)NCCF

{"atoms": ["O", "C", "C", "C", "O", "N", "C", "C", "F", "H", "H", "H", "H", "H", "H", "H", "H", "H", "H"],
 "positions": [[-1.143, -0.748, -0.188], [-0.352, 0.061, 0.286], [-0.029, 0.111, 1.764], [-0.489, -1.151, 2.477], [-1.892, -1.291, 2.445], [0.262, 0.989, -0.484], [0.066, 1.027, -1.917], [1.027, 0.124, -2.647], [2.325, 0.575, -2.434], [1.044, 0.26, 1.902], [-0.541, 0.975, 2.194], [-0.2, -1.102, 3.525], [0.001, -2.021, 2.031], [-2.119, -1.344, 1.51], [0.911, 1.473, -0.13], [0.19, 2.052, -2.261], [-0.952, 0.704, -2.125], [0.84, 0.141, -3.721], [0.963, -0.897, -2.274]],
 "forces": [[67.0, 59.0, 64.0], [-167.0, -124.0, -114.0], [-2.0, 12.0, -3.0], [1.0, 11.0, -18.0], [-4.0, -1.0, 4.0], [-5919.0, -4478.0, -3266.0], [-67.0, -44.0, 42.0], [-2.0, -6.0, -45.0], [-9.0, 0.0, 8.0], [5.0, 9.0, -2.0], [7.0, -6.0, -3.0], [-4.0, -2.0, -5.0], [4.0, -5.0, 2.0], [8.0, 0.0, 6.0], [6057.0, 4561.0, 3309.0], [6.0, 11.0, 0.0], [13.0, 6.0, -14.0], [8.0, 0.0, 31.0], [-2.0, -2.0, 3.0]]}

# C=C[C@H](OC/C=C/CO)Oc1ccccc1

{"atoms": ["C", "C", "C", "O", "C", "C", "C", "C", "O", "O", "C", "C", "C", "C", "C", "C", "H", "H", "H", "H", "H", "H", "H", "H", "H", "H", "H", "H", "H", "H", "H", "H"],
 "positions": [[0.526, 1.481, -3.59], [1.564, 1.116, -2.842], [1.543, 0.945, -1.351], [2.1, -0.281, -0.963], [1.348, -1.447, -1.334], [0.422, -1.85, -0.234], [-0.889, -2.011, -0.387], [-1.837, -2.321, 0.732], [-1.263, -2.214, 2.017], [0.215, 1.119, -0.915], [-0.031, 1.173, 0.427], [0.944, 1.082, 1.417], [0.557, 1.114, 2.755], [-0.78, 1.228, 3.113], [-1.746, 1.324, 2.112], [-1.375, 1.298, 0.775], [-0.437, 1.684, -3.148], [0.629, 1.586, -4.661], [2.53, 0.916, -3.289], [2.186, 1.694, -0.88], [2.098, -2.216, -1.517], [0.799, -1.269, -2.261], [0.866, -1.975, 0.747], [-1.336, -1.871, -1.368], [-2.201, -3.347, 0.648], [-2.711, -1.666, 0.641], [-1.048, -1.287, 2.165], [1.982, 0.942, 1.16], [1.315, 1.033, 3.521], [-1.069, 1.241, 4.153], [-2.791, 1.414, 2.372], [-2.053, 1.356, 0.049]],
 "forces": [[5.0, 4.0, -18.0], [7.0, -6.0, -1.0], [-13.0, 2.0, -8.0], [8.0, 4.0, 0.0], [-24.0, 10.0, -25.0], [33.0, -2.0, 25.0], [-14.0, 4.0, -46.0], [-21.0, -8.0, 17.0], [5.0, 18.0, 1.0], [2.0, -4.0, 1.0], [33.0, -4.0, 114.0], [1.0, -8.0, -44.0], [-4.0, 5.0, -5.0], [-18.0, 2.0, 12.0], [79.0, -3.0, -1.0], [2560.0, -223.0, 2723.0], [-8.0, 1.0, 5.0], [3.0, -4.0, 14.0], [-6.0, 1.0, 2.0], [5.0, 3.0, 2.0], [8.0, -1.0, 8.0], [7.0, -3.0, 1.0], [-9.0, 1.0, -5.0], [3.0, -4.0, 22.0], [-2.0, 5.0, -4.0], [4.0, -5.0, -1.0], [3.0, -12.0, -1.0], [9.0, -2.0, 8.0], [-1.0, -1.0, 5.0], [4.0, -1.0, 9.0], [-7.0, 1.0, 1.0], [-2651.0, 228.0, -2815.0]]}

# O=C[C@H]1C[C@H]1B(O)O

{"atoms": ["O", "C", "C", "C", "C", "B", "O", "O", "H", "H", "H", "H", "H", "H", "H"],
 "positions": [[1.037, -0.234, 1.665], [1.47, 0.612, 0.912], [0.895, 0.871, -0.419], [0.768, -0.327, -1.345], [-0.459, 0.254, -0.735], [-1.24, -0.548, 0.373], [-2.04, 0.064, 1.299], [-1.247, -1.906, 0.315], [2.344, 1.219, 1.201], [1.16, 1.813, -0.878], [0.978, -0.15, -2.388], [1.104, -1.273, -0.947], [-1.06, 0.873, -1.389], [-1.965, 0.901, 1.301], [-1.754, -2.285, 1.037]],
 "forces": [[-8.0, 6.0, 2.0], [13.0, -6.0, 7.0], [-10.0, 2.0, -9.0], [23.0, -9.0, -7.0], [-11.0, 24.0, 27.0], [-57.0, -190.0, 49.0], [-663.0, -9125.0, -177.0], [-3.0, -2.0, 9.0], [-6.0, -2.0, -3.0], [-3.0, 0.0, 4.0], [-9.0, -1.0, 2.0], [-4.0, 7.0, 0.0], [-2.0, 3.0, -7.0], [717.0, 9269.0, 135.0], [22.0, 26.0, -34.0]]}